Computed bond strengths (isolated molecules, 298.15 K, ±2 kJ/mol):

NCNS(=O)(=O)CCc1ccccc1:

| bond | radicals formed | bond dissociation enthalpy (kJ/mol) |
| --- | --- | --- |
| C-H | NCNS(=O)(=O)CCc1cc[c]cc1 + hydrogen atom ([H]) | 474 |
| C-H | NCNS(=O)(=O)CCc1c[c]ccc1 + hydrogen atom ([H]) | 472 |
| C-H | NCNS(=O)(=O)CCc1[c]cccc1 + hydrogen atom ([H]) | 470 |
| N-H | [NH]CNS(=O)(=O)CCc1ccccc1 + hydrogen atom ([H]) | 435 |
| C-C | [CH2]CS(=O)(=O)NCN + phenyl radical ([c]1ccccc1) | 432 |
| N-H | NC[N]S(=O)(=O)CCc1ccccc1 + hydrogen atom ([H]) | 423 |
| C-H | NCNS(=O)(=O)[CH]Cc1ccccc1 + hydrogen atom ([H]) | 417 |
| C-H | N[CH]NS(=O)(=O)CCc1ccccc1 + hydrogen atom ([H]) | 389 |
| C-H | NCNS(=O)(=O)C[CH]c1ccccc1 + hydrogen atom ([H]) | 373 |
| C-N | [CH2]N + [NH]S(=O)(=O)CCc1ccccc1 | 359 |
| C-N | amino radical ([NH2]) + [CH2]NS(=O)(=O)CCc1ccccc1 | 350 |
| C-C | [CH2]S(=O)(=O)NCN + benzyl radical ([CH2]c1ccccc1) | 345 |
| C-S | NCN[S](=O)=O + [CH2]Cc1ccccc1 | 318 |
| N-S | [NH]CN + O=[S](=O)CCc1ccccc1 | 315 |

COCNC(=O)c1cccc(N)c1:

| bond | radicals formed | bond dissociation enthalpy (kJ/mol) |
| --- | --- | --- |
| C-H | COCNC(=O)c1cc[c]c(N)c1 + hydrogen atom ([H]) | 474 |
| C-H | COCNC(=O)c1c[c]cc(N)c1 + hydrogen atom ([H]) | 471 |
| C-H | COCNC(=O)c1[c]c(N)ccc1 + hydrogen atom ([H]) | 469 |
| C-H | COCNC(=O)c1[c]ccc(N)c1 + hydrogen atom ([H]) | 467 |
| N-H | COC[N]C(=O)c1cccc(N)c1 + hydrogen atom ([H]) | 450 |
| C-N | COCNC(=O)c1c[c]ccc1 + amino radical ([NH2]) | 439 |
| C-C | COCN[C]=O + Nc1c[c]ccc1 | 424 |
| C-H | [CH2]OCNC(=O)c1cccc(N)c1 + hydrogen atom ([H]) | 405 |
| C-N | COC[NH] + Nc1cccc([C]=O)c1 | 405 |
| C-N | [CH2]OC + [NH]C(=O)c1cccc(N)c1 | 397 |
| C-H | CO[CH]NC(=O)c1cccc(N)c1 + hydrogen atom ([H]) | 394 |
| N-H | COCNC(=O)c1cccc([NH])c1 + hydrogen atom ([H]) | 383 |
| C-O | methyl radical ([CH3]) + Nc1cccc(C(=O)NC[O])c1 | 353 |
| C-O | methoxy radical (C[O]) + [CH2]NC(=O)c1cccc(N)c1 | 344 |

CN(C)CC(C)(C)C#N:

| bond | radicals formed | bond dissociation enthalpy (kJ/mol) |
| --- | --- | --- |
| C-C | C[C](C)CN(C)C + [C]#N | 488 |
| C-H | [CH2]C(C)(C#N)CN(C)C + hydrogen atom ([H]) | 434 |
| C-H | CN(C)[CH]C(C)(C)C#N + hydrogen atom ([H]) | 387 |
| C-H | [CH2]N(C)CC(C)(C)C#N + hydrogen atom ([H]) | 383 |
| C-N | C[N]C + [CH2]C(C)(C)C#N | 335 |
| C-C | C[C](C#N)CN(C)C + methyl radical ([CH3]) | 329 |
| C-N | methyl radical ([CH3]) + C[N]CC(C)(C)C#N | 320 |
| C-C | [CH2]N(C)C + C[C](C)C#N | 293 |

N#CC1CC1c1cccs1:

| bond | radicals formed | bond dissociation enthalpy (kJ/mol) |
| --- | --- | --- |
| C-C | [C]#N + [CH]1CC1c1cccs1 | 540 |
| C-H | N#CC1CC1c1cc[c]s1 + hydrogen atom ([H]) | 492 |
| C-C | N#CC1[CH]C1 + [c]1cccs1 | 492 |
| C-H | N#CC1CC1c1c[c]cs1 + hydrogen atom ([H]) | 484 |
| C-H | N#CC1CC1c1[c]ccs1 + hydrogen atom ([H]) | 483 |
| C-H | N#CC1[CH]C1c1cccs1 + hydrogen atom ([H]) | 458 |
| C-H | N#C[C]1CC1c1cccs1 + hydrogen atom ([H]) | 432 |
| C-H | N#CC1C[C]1c1cccs1 + hydrogen atom ([H]) | 401 |

CP(C)N(c1cn[nH]c1)S(=O)(=O)c1nnc[nH]1:

| bond | radicals formed | bond dissociation enthalpy (kJ/mol) |
| --- | --- | --- |
| C-H | CP(C)N(c1[c][nH]nc1)S(=O)(=O)c1nnc[nH]1 + hydrogen atom ([H]) | 510 |
| C-H | CP(C)N(c1cn[nH]c1)S(=O)(=O)c1nn[c][nH]1 + hydrogen atom ([H]) | 500 |
| C-H | CP(C)N(c1[c]n[nH]c1)S(=O)(=O)c1nnc[nH]1 + hydrogen atom ([H]) | 494 |
| N-H | CP(C)N(c1cn[nH]c1)S(=O)(=O)C1=NN=C[N]1 + hydrogen atom ([H]) | 457 |
| N-H | CP(C)N(C1=C[N]N=C1)S(=O)(=O)c1nnc[nH]1 + hydrogen atom ([H]) | 438 |
| C-H | [CH2]P(C)N(c1cn[nH]c1)S(=O)(=O)c1nnc[nH]1 + hydrogen atom ([H]) | 415 |
| C-S | CP(C)N(c1cn[nH]c1)[S](=O)=O + [c]1nnc[nH]1 | 375 |
| C-N | CP(C)[N]S(=O)(=O)c1nnc[nH]1 + [c]1cn[nH]c1 | 373 |
| C-P | methyl radical ([CH3]) + C[P]N(c1cn[nH]c1)S(=O)(=O)c1nnc[nH]1 | 315 |
| N-P | C[P]C + O=S(=O)([N]c1cn[nH]c1)c1nnc[nH]1 | 278 |
| N-S | CP(C)[N]c1cn[nH]c1 + O=[S](=O)c1nnc[nH]1 | 267 |

C=Cc1ccnc(C(N)=O)n1:

| bond | radicals formed | bond dissociation enthalpy (kJ/mol) |
| --- | --- | --- |
| N-H | C=Cc1ccnc(C([NH])=O)n1 + hydrogen atom ([H]) | 483 |
| C-H | C=Cc1[c]cnc(C(N)=O)n1 + hydrogen atom ([H]) | 479 |
| C-C | vinyl radical ([CH]=C) + NC(=O)c1n[c]ccn1 | 473 |
| C-H | [CH]=Cc1ccnc(C(N)=O)n1 + hydrogen atom ([H]) | 468 |
| C-H | C=[C]c1ccnc(C(N)=O)n1 + hydrogen atom ([H]) | 466 |
| C-H | C=Cc1c[c]nc(C(N)=O)n1 + hydrogen atom ([H]) | 449 |
| C-N | C=Cc1ccnc([C]=O)n1 + amino radical ([NH2]) | 428 |
| C-C | C=Cc1ccn[c]n1 + N[C]=O | 404 |

NCc1cc2cccc(-c3ccccc3)c2[nH]1:

| bond | radicals formed | bond dissociation enthalpy (kJ/mol) |
| --- | --- | --- |
| C-H | NCc1[c]c2cccc(-c3ccccc3)c2[nH]1 + hydrogen atom ([H]) | 501 |
| C-C | NCc1cc2ccc[c]c2[nH]1 + phenyl radical ([c]1ccccc1) | 500 |
| C-H | NCc1cc2[c]ccc(-c3ccccc3)c2[nH]1 + hydrogen atom ([H]) | 473 |
| C-H | NCc1cc2cc[c]c(-c3ccccc3)c2[nH]1 + hydrogen atom ([H]) | 473 |
| C-H | NCc1cc2c[c]cc(-c3ccccc3)c2[nH]1 + hydrogen atom ([H]) | 472 |
| C-H | NCc1cc2cccc(-c3cc[c]cc3)c2[nH]1 + hydrogen atom ([H]) | 472 |
| C-H | NCc1cc2cccc(-c3c[c]ccc3)c2[nH]1 + hydrogen atom ([H]) | 470 |
| C-H | NCc1cc2cccc(-c3[c]cccc3)c2[nH]1 + hydrogen atom ([H]) | 468 |
| C-C | [CH2]N + [c]1cc2cccc(-c3ccccc3)c2[nH]1 | 438 |
| N-H | [NH]Cc1cc2cccc(-c3ccccc3)c2[nH]1 + hydrogen atom ([H]) | 421 |
| N-H | NCC1=Cc2cccc(-c3ccccc3)c2[N]1 + hydrogen atom ([H]) | 390 |
| C-H | N[CH]c1cc2cccc(-c3ccccc3)c2[nH]1 + hydrogen atom ([H]) | 341 |
| C-N | amino radical ([NH2]) + [CH2]c1cc2cccc(-c3ccccc3)c2[nH]1 | 301 |

CCC(=O)Nc1cccc(C2CC2)c1:

| bond | radicals formed | bond dissociation enthalpy (kJ/mol) |
| --- | --- | --- |
| C-H | CCC(=O)Nc1[c]ccc(C2CC2)c1 + hydrogen atom ([H]) | 473 |
| C-H | CCC(=O)Nc1cc[c]c(C2CC2)c1 + hydrogen atom ([H]) | 472 |
| C-C | CCC(=O)Nc1c[c]ccc1 + [CH]1CC1 | 471 |
| C-H | CCC(=O)Nc1c[c]cc(C2CC2)c1 + hydrogen atom ([H]) | 470 |
| C-H | CCC(=O)Nc1[c]c(C2CC2)ccc1 + hydrogen atom ([H]) | 469 |
| C-N | CCC([NH])=O + [c]1cccc(C2CC2)c1 | 459 |
| C-H | CCC(=O)Nc1cccc(C2[CH]C2)c1 + hydrogen atom ([H]) | 451 |
| C-H | [CH2]CC(=O)Nc1cccc(C2CC2)c1 + hydrogen atom ([H]) | 423 |
| C-H | CCC(=O)Nc1cccc([C]2CC2)c1 + hydrogen atom ([H]) | 410 |
| N-H | CCC(=O)[N]c1cccc(C2CC2)c1 + hydrogen atom ([H]) | 401 |
| C-H | C[CH]C(=O)Nc1cccc(C2CC2)c1 + hydrogen atom ([H]) | 389 |
| C-C | ethyl radical ([CH2]C) + O=[C]Nc1cccc(C2CC2)c1 | 362 |
| C-C | methyl radical ([CH3]) + [CH2]C(=O)Nc1cccc(C2CC2)c1 | 360 |
| C-N | CC[C]=O + [NH]c1cccc(C2CC2)c1 | 347 |